**Electron affinities of radicals (computed, isolated molecules, 298.15 K, from a machine-learned potential, ±2 kJ/mol)**

| radical | anion | electron affinity (kJ/mol) |
| --- | --- | --- |
| [NH]c1ccc(C=CC(O)Oc2ccccc2)cc1 | [NH-]c1ccc(C=CC(O)Oc2ccccc2)cc1 | 202 |
| Nc1ccc(C=CC([O])Oc2ccccc2)cc1 | Nc1ccc(C=CC([O-])Oc2ccccc2)cc1 | 286 |
| [O]C(=O)C(O)C=CC(F)F | O=C([O-])C(O)C=CC(F)F | 426 |
| O=C(O)[C](O)C=CC(F)F | O=C(O)[C-](O)C=CC(F)F | 197 |
| [O]C(=O)C(O)C=CCc1ccccc1 | O=C([O-])C(O)C=CCc1ccccc1 | 407 |
| O=C(O)[C](O)C=CCc1ccccc1 | O=C(O)[C-](O)C=CCc1ccccc1 | 139 |
| [O]C(=O)C=CC(O)Br | O=C([O-])C=CC(O)Br | 368 |